Bond dissociation enthalpy by substituent (calculated, gas phase, 298.15 K, ±2 kJ/mol)

substituent: molecule | product | bond dissociation enthalpy (kJ/mol)
- carbamoyl: NC(=O)c1cccc(Br)c1 | NC(=O)c1[c]ccc(Br)c1 + [H] | 467.2
- dimethylamino: CN(C)c1cccc(Br)c1 | CN(C)c1[c]ccc(Br)c1 + [H] | 468.0
- tert-butyl: CC(C)(C)c1cccc(Br)c1 | CC(C)(C)c1[c]ccc(Br)c1 + [H] | 468.4
- acetyl: CC(=O)c1cccc(Br)c1 | CC(=O)c1[c]ccc(Br)c1 + [H] | 471.3
- isopropyl: CC(C)c1cccc(Br)c1 | CC(C)c1[c]ccc(Br)c1 + [H] | 471.5
- cyclopropyl: Brc1cccc(C2CC2)c1 | Brc1cc[c]c(C2CC2)c1 + [H] | 471.9
- vinyl: C=Cc1cccc(Br)c1 | C=Cc1[c]ccc(Br)c1 + [H] | 472.1
- methylthio: CSc1cccc(Br)c1 | CSc1[c]ccc(Br)c1 + [H] | 472.9
- methyl: Cc1cccc(Br)c1 | Cc1[c]ccc(Br)c1 + [H] | 473.4
- aminomethyl: NCc1cccc(Br)c1 | NCc1[c]ccc(Br)c1 + [H] | 473.4
- ethyl: CCc1cccc(Br)c1 | CCc1[c]ccc(Br)c1 + [H] | 473.6
- phenyl: Brc1cccc(-c2ccccc2)c1 | Brc1cc[c]c(-c2ccccc2)c1 + [H] | 473.6
- hydroxymethyl: OCc1cccc(Br)c1 | OCc1[c]ccc(Br)c1 + [H] | 474.0
- benzyl: Brc1cccc(Cc2ccccc2)c1 | Brc1cc[c]c(Cc2ccccc2)c1 + [H] | 474.2
- H: Brc1ccccc1 | Brc1cc[c]cc1 + [H] | 474.3
- methoxy: COc1cccc(Br)c1 | COc1[c]ccc(Br)c1 + [H] | 474.4
- mercapto: Sc1cccc(Br)c1 | Sc1[c]ccc(Br)c1 + [H] | 475.1
- acetamido: CC(=O)Nc1cccc(Br)c1 | CC(=O)Nc1[c]ccc(Br)c1 + [H] | 475.7
- amino: Nc1cccc(Br)c1 | Nc1[c]ccc(Br)c1 + [H] | 476.3
- hydroxy: Oc1cccc(Br)c1 | Oc1[c]ccc(Br)c1 + [H] | 476.9
- formyl: O=Cc1cccc(Br)c1 | O=Cc1[c]ccc(Br)c1 + [H] | 477.3
- methoxycarbonyl: COC(=O)c1cccc(Br)c1 | COC(=O)c1[c]ccc(Br)c1 + [H] | 479.0
- carboxy: O=C(O)c1cccc(Br)c1 | O=C(O)c1[c]ccc(Br)c1 + [H] | 479.4
- ethynyl: C#Cc1cccc(Br)c1 | C#Cc1[c]ccc(Br)c1 + [H] | 479.7
- bromo: Brc1cccc(Br)c1 | Brc1[c]ccc(Br)c1 + [H] | 479.9
- trifluoromethyl: FC(F)(F)c1cccc(Br)c1 | FC(F)(F)c1[c]ccc(Br)c1 + [H] | 480.3
- chloro: Clc1cccc(Br)c1 | Clc1[c]ccc(Br)c1 + [H] | 481.7
- methylsulfonyl: CS(=O)(=O)c1cccc(Br)c1 | CS(=O)(=O)c1[c]ccc(Br)c1 + [H] | 481.7
- cyano: N#Cc1cccc(Br)c1 | N#Cc1[c]ccc(Br)c1 + [H] | 482.1
- acetoxy: CC(=O)Oc1cccc(Br)c1 | CC(=O)Oc1[c]ccc(Br)c1 + [H] | 482.3
- fluoro: Fc1cccc(Br)c1 | Fc1[c]ccc(Br)c1 + [H] | 484.8
- nitro: O=[N+]([O-])c1cccc(Br)c1 | O=[N+]([O-])c1[c]ccc(Br)c1 + [H] | 486.2